Bond strengths, calculated (gas phase, 298.15 K, some bonds left out, ±0.02 eV)

O=C(S)C(=O)S

bond: radicals formed | bond dissociation enthalpy (eV)
- C-C: O=[C]S + O=[C]S | 2.955
- C-S: O=[C]C(=O)S + [SH] (sulfanyl radical) | 3.363
- S-H: O=C([S])C(=O)S + [H] (hydrogen atom) | 3.872

O=C(S)C(=O)[N+](=O)[O-]

- C-N: O=[C]C(=O)S + O=[N+][O-] | 1.958
- C-S: O=[C]C(=O)[N+](=O)[O-] + [SH] (sulfanyl radical) | 2.894
- S-H: O=C([S])C(=O)[N+](=O)[O-] + [H] (hydrogen atom) | 3.911

O=CC(=O)B(O)O

- C-C: [CH]=O (formyl radical) + O=[C]B(O)O | 2.936
- C-H: O=[C]C(=O)B(O)O + [H] (hydrogen atom) | 3.513
- C-B: O=[C]C=O + O[B]O | 3.950
- O-H: [O]B(O)C(=O)C=O + [H] (hydrogen atom) | 4.823
- B-O: O=CC(=O)[B]O + [OH] (hydroxyl radical) | 6.370

O=CC(=O)C(=O)CCO

- C-C: [CH]=O (formyl radical) + O=[C]C(=O)CCO | 2.903
- C-C: O=[C]C=O + O=[C]CCO | 2.954
- C-C: O=[C]C(=O)C=O + [CH2]CO | 3.347
- C-H: O=[C]C(=O)C(=O)CCO + [H] (hydrogen atom) | 3.410
- C-C: [CH2]C(=O)C(=O)C=O + [CH2]O | 3.526
- C-H: O=CC(=O)C(=O)[CH]CO + [H] (hydrogen atom) | 4.003
- C-H: O=CC(=O)C(=O)C[CH]O + [H] (hydrogen atom) | 4.145
- C-O: [CH2]CC(=O)C(=O)C=O + [OH] (hydroxyl radical) | 4.151
- O-H: [O]CCC(=O)C(=O)C=O + [H] (hydrogen atom) | 4.642